Electron affinities of radicals, calculated (isolated molecules, 298.15 K, from a machine-learned potential, ±0.7 kcal/mol):

radical                                  anion                                     electron affinity (kcal/mol)
C=C[N]C(C=C)c1ccc(F)cc1                  C=C[N-]C(C=C)c1ccc(F)cc1                  39.2
O=C([CH]O)C=CC[N+](=O)[O-]               O=C(C=CC[N+](=O)[O-])[CH-]O               51.4
[O]CC(=O)C=CC[N+](=O)[O-]                O=C(C=CC[N+](=O)[O-])C[O-]                64.2
O=C([N]c1cocn1)Nc1cnnc2ccccc12           O=C([N-]c1cocn1)Nc1cnnc2ccccc12           75.1
O=C([N]c1cnnc2ccccc12)Nc1cocn1           O=C([N-]c1cnnc2ccccc12)Nc1cocn1           81.6
O=C(O)C(=NO)c1cc(OC(=O)C2=C[N]C=C2)sn1   O=C(O)C(=NO)c1cc(OC(=O)c2cc[n-]c2)sn1     83.1
[O]C(=O)C(=NO)c1cc(OC(=O)c2cc[nH]c2)sn1  O=C([O-])C(=NO)c1cc(OC(=O)c2cc[nH]c2)sn1  86.9
CC(COC(=O)c1nnns1)[N]C(=O)c1nccs1        CC(COC(=O)c1nnns1)[N-]C(=O)c1nccs1        90.5
N#CC1=CC([N+](=O)[O-])=N[N]1             N#Cc1cc([N+](=O)[O-])n[n-]1               115.6